Computed bond lengths and angles of CC[C@]1(C(N)=O)C[C@@H]2NCCC[C@@]21Sc1ccccc1NN (gas phase, atoms numbered as in the SMILES, hydrogens last)

bond,length (Å)
C1-C2,1.525
C2-C3,1.524
C3-C4,1.533
C4-N5,1.358
C4=O6,1.218
C3-C7,1.549
C7-C8,1.538
C8-N9,1.439
N9-C10,1.460
C10-C11,1.523
C11-C12,1.529
C12-C13,1.537
C13-S14,1.833
S14-C15,1.771
C15:C16,1.393
C16:C17,1.390
C17:C18,1.389
C18:C19,1.391
C19:C20,1.396
C20-N21,1.397
N21-N22,1.413
C13-C3,1.589
C20:C15,1.410
C13-C8,1.565

angle,value (degrees)
C1-C2-C3,111.7
C2-C3-C4,106.9
C2-C3-C7,117.5
C2-C3-C13,119.3
C4-C3-C7,115.1
C4-C3-C13,110.5
C7-C3-C13,86.8
C3-C4-N5,118.3
C3-C4-O6,120.5
N5-C4-O6,121.2
C3-C7-C8,89.3
C7-C8-N9,119.4
C7-C8-C13,88.0
N9-C8-C13,121.6